Computed isomers (isolated molecules, 298.15 K):

**C9H11N3 (±2 kJ/mol)**

isomer,enthalpy above the lowest of these (kJ/mol)
CC(C)c1cccc2n[nH]nc12,63
CC(C)n1ncc2cccnc21,24
c1cnc2c(n1)N[C@@H]1CCC[C@H]21,0
C(#Cn1cncn1)C1CCCC1,245
CC(C)c1ccc2c[nH]nc2n1,45
c1ncc2c(n1)[C@@H]1CCC[C@@H]1N2,8
CNc1cccc2cn(C)nc12,64
CCNc1ccnc2cc[nH]c12,9

**C10H19N2O3P (±3 kJ/mol)**

isomer,enthalpy above the lowest of these (kJ/mol)
CC(=O)N[C@@]1([P@@](C)CC(=O)CN)CCCO1,0
C[P@@](C[N+](=O)[O-])[C@@H]1C[C@H]2CCNC[C@]2(O)C1,258

**C8H15NO2 (±0.9 kJ/mol)**

isomer,enthalpy above the lowest of these (kJ/mol)
COC/C=C\N(C)CC(C)=O,8
COC/C=C/N(C)CC(C)=O,0

**C6H9NO3S (±0.9 kJ/mol)**

isomer,enthalpy above the lowest of these (kJ/mol)
CC(=O)O/N=C/C=C\[S@@](C)=O,7
CC(=O)O/N=C\C=C/[S@@](C)=O,11
CC(=O)O/N=C\C=C\[S@@](C)=O,5
CC(=O)O/N=C/C=C/[S@@](C)=O,0

**C7H9ClN4O2 (±3 kJ/mol)**

isomer,enthalpy above the lowest of these (kJ/mol)
COC(=O)c1nnnc(N(C)C)c1Cl,0
CCCOc1nnc(/C=N/O)nc1Cl,59

**C11H11FO3S (±3 kJ/mol)**

isomer,enthalpy above the lowest of these (kJ/mol)
C[S@@](=O)COC(=O)/C=C/c1ccc(F)cc1,2
CS(=O)(=O)/C=C/[C@@H](C=O)c1ccc(F)cc1,19
C[S@@](=O)C(=O)/C=C\[C@H](O)c1ccc(F)cc1,50
C[S@@](=O)CC(=O)C(=O)Cc1ccc(F)cc1,0
CS(=O)(=O)[C@@H](C=O)/C=C/c1ccc(F)cc1,3

**C15H16N4O3 (±1.3 kJ/mol)**

isomer,enthalpy above the lowest of these (kJ/mol)
CC(=O)[C@@H]1C[C@@]1(N)/C(=N\O)[C@@H](O)c1cccc2ncncc12,12
CC(=O)[C@@H]1C[C@@]1(N)/C(=N/O)[C@H](O)c1cccc2ncncc12,0
CC(=O)[C@@H]1C[C@@]1(N)/C(=N\O)[C@H](O)c1cccc2ncncc12,19
CC(=O)[C@@H]1C[C@@]1(N)/C(=N/O)[C@@H](O)c1cccc2ncncc12,6

**C13H14O2 (±3 kJ/mol)**

isomer,enthalpy above the lowest of these (kJ/mol)
COc1ccc(C=C=CC[C@@H]2CO2)cc1,299
O=C1O[C@@H](c2ccccc2)C[C@H]1C1CC1,35
CC(=O)C/C=C/C(=O)Cc1ccccc1,40
C=C/C=C(\Cc1ccccc1)C(=O)CO,91
C=CO[C@@H](/C=C/C=O)c1ccc(C)cc1,147
C=Cc1cccc(/C=C/CC(=O)OC)c1,61
C=C(CO/C=C/C=O)Cc1ccccc1,140
O=C[C@@H]1C[C@@H](c2ccccc2)CCC1=O,0